# Computed isomers of C9H16O (gas phase, 298.15 K, machine-learned potential, ±0.2 kcal/mol)

isomer                         enthalpy above the lowest of these (kcal/mol)
O[C@@H]1CC[C@H]2CCCC[C@@H]21   0.0
O[C@@H]1CC[C@@H]2CCCC[C@H]21   0.2
O[C@@H]1CC[C@H]2CCCC[C@H]21    1.1
O[C@@H]1CC[C@@H]2CCCC[C@@H]21  1.5